Enthalpies of homolysis (calculated, isolated molecules, 298.15 K, ±0.5 kcal/mol)

**C=Cc1[nH]ncc1C**

| bond | radicals formed | enthalpy of homolysis (kcal/mol) |
| --- | --- | --- |
| C-C | [CH]=C + Cc1[c][nH]nc1 | 123.9 |
| C-C | C=Cc1[c]cn[nH]1 + [CH3] | 110.5 |
| C-H | [CH]=Cc1[nH]ncc1C + [H] | 110.9 |
| C-H | C=[C]c1[nH]ncc1C + [H] | 103.7 |
| N-H | C=CC1=C(C)C=N[N]1 + [H] | 99.7 |
| C-H | C=Cc1[nH]n[c]c1C + [H] | 117.3 |
| C-H | [CH2]c1cn[nH]c1C=C + [H] | 89.3 |

**CP(C)c1cccs1**

| bond | radicals formed | enthalpy of homolysis (kcal/mol) |
| --- | --- | --- |
| C-P | [CH3] + C[P]c1cccs1 | 69.3 |
| C-P | C[P]C + [c]1cccs1 | 93.1 |
| C-H | [CH2]P(C)c1cccs1 + [H] | 97.5 |
| C-H | CP(C)c1[c]ccs1 + [H] | 115.4 |
| C-H | CP(C)c1c[c]cs1 + [H] | 115.4 |
| C-H | CP(C)c1cc[c]s1 + [H] | 116.5 |

**C#CC(CN)CC#N**

| bond | radicals formed | enthalpy of homolysis (kcal/mol) |
| --- | --- | --- |
| C-C | [C]#C + N#CC[CH]CN | 124.6 |
| C-C | C#C[CH]CC#N + [CH2]N | 73.3 |
| C-N | C#CC([CH2])CC#N + [NH2] | 87.7 |
| C-C | C#C[CH]CN + [CH2]C#N | 72.1 |
| C-C | C#CC([CH2])CN + [C]#N | 121.1 |
| C-H | [C]#CC(CN)CC#N + [H] | 132.6 |
| C-H | C#C[C](CN)CC#N + [H] | 88.6 |
| C-H | C#CC([CH]N)CC#N + [H] | 92.1 |
| N-H | C#CC(C[NH])CC#N + [H] | 99.6 |
| C-H | C#CC([CH]C#N)CN + [H] | 94.4 |

**C=CC1(C)OCCO1**

| bond | radicals formed | enthalpy of homolysis (kcal/mol) |
| --- | --- | --- |
| C-C | [CH]=C + C[C]1OCCO1 | 96.1 |
| C-C | C=C[C]1OCCO1 + [CH3] | 74.1 |
| C-H | [CH]=CC1(C)OCCO1 + [H] | 111.4 |
| C-H | C=[C]C1(C)OCCO1 + [H] | 109.7 |
| C-H | [CH2]C1(C=C)OCCO1 + [H] | 104.5 |
| C-H | C=CC1(C)O[CH]CO1 + [H] | 95.1 |

**C#CCC(O)CC=O**

| bond | radicals formed | enthalpy of homolysis (kcal/mol) |
| --- | --- | --- |
| C-C | [C]#C + [CH2]C(O)CC=O | 126.8 |
| C-C | C#C[CH2] + O=CC[CH]O | 76.5 |
| C-O | C#CC[CH]CC=O + [OH] | 98.6 |
| C-C | C#CC[CH]O + [CH2]C=O | 82.2 |
| C-C | C#CCC([CH2])O + [CH]=O | 86.0 |
| C-H | [C]#CCC(O)CC=O + [H] | 133.3 |
| C-H | C#C[CH]C(O)CC=O + [H] | 90.6 |
| C-H | C#CC[C](O)CC=O + [H] | 94.8 |
| O-H | C#CCC([O])CC=O + [H] | 109.4 |
| C-H | C#CCC(O)[CH]C=O + [H] | 93.0 |
| C-H | C#CCC(O)C[C]=O + [H] | 90.3 |

**CCCSCSC**

| bond | radicals formed | enthalpy of homolysis (kcal/mol) |
| --- | --- | --- |
| C-C | [CH3] + [CH2]CSCSC | 88.5 |
| C-C | [CH2]C + [CH2]SCSC | 82.3 |
| C-S | [CH2]CC + CSC[S] | 74.4 |
| C-S | CCC[S] + [CH2]SC | 67.0 |
| C-S | [CH2]SCCC + C[S] | 66.4 |
| C-S | CCCSC[S] + [CH3] | 74.1 |
| C-H | [CH2]CCSCSC + [H] | 101.4 |
| C-H | C[CH]CSCSC + [H] | 97.1 |
| C-H | CC[CH]SCSC + [H] | 93.9 |
| C-H | CCCS[CH]SC + [H] | 90.5 |
| C-H | [CH2]SCSCCC + [H] | 94.5 |